Molecules relaxed and distorted, calculated positions (Å). Atoms in the order of the SMILES, hydrogens last

C=C[C@@H](CC)N/C=C/P(C)C:

7073 meV higher:
atom x y z
C1 -0.317 -0.006 2.381
C2 -1.341 0.369 1.479
C3 -1.509 -0.429 0.349
C4 -2.839 -1.378 0.394
C5 -2.756 -2.263 1.591
N6 -1.368 0.174 -1.015
C7 -0.314 0.652 -1.431
C8 0.793 0.573 -1.116
P9 2.219 1.272 -2.042
C10 3.372 -0.109 -2.016
C11 3.047 2.431 -0.748
H12 -0.200 0.720 3.324
H13 0.316 -0.780 2.374
H14 -1.849 1.120 1.679
H15 -0.669 -1.250 0.216
H16 -3.748 -0.474 0.551
H17 -3.074 -1.719 -0.579
H18 -2.710 -1.971 2.495
H19 -2.111 -3.065 1.434
H20 -3.848 -2.773 1.643
H21 -2.236 0.153 -1.470
H22 -0.488 1.196 -2.488
H23 1.217 0.306 -0.100
H24 4.268 0.257 -2.384
H25 3.445 -0.457 -0.704
H26 2.990 -0.926 -2.503
H27 4.106 2.770 -1.122
H28 3.232 1.912 0.104
H29 2.394 3.306 -0.600

Relaxed:
atom x y z
C1 -0.300 0.042 2.441
C2 -1.229 0.318 1.530
C3 -1.501 -0.518 0.311
C4 -2.846 -1.236 0.427
C5 -2.893 -2.244 1.564
N6 -1.527 0.311 -0.880
C7 -0.375 0.729 -1.501
C8 0.883 0.652 -1.026
P9 2.238 1.309 -2.007
C10 3.418 -0.100 -1.912
C11 3.050 2.400 -0.766
H12 -0.161 0.663 3.313
H13 0.353 -0.815 2.331
H14 -1.867 1.189 1.643
H15 -0.708 -1.271 0.218
H16 -3.631 -0.486 0.553
H17 -3.038 -1.746 -0.520
H18 -2.733 -1.761 2.526
H19 -2.121 -3.004 1.439
H20 -3.859 -2.746 1.592
H21 -2.315 0.172 -1.487
H22 -0.547 1.184 -2.470
H23 1.078 0.224 -0.049
H24 4.383 0.203 -2.320
H25 3.561 -0.436 -0.884
H26 3.041 -0.931 -2.506
H27 4.008 2.746 -1.156
H28 3.219 1.881 0.178
H29 2.421 3.269 -0.583

CC(=O)/C=C/C=N\CCO:

Relaxed:
atom x y z
C1 0.699 1.934 2.754
C2 -0.579 1.181 3.023
O3 -1.185 1.307 4.069
C4 -1.105 0.259 1.989
C5 -0.531 0.045 0.794
C6 -1.128 -0.876 -0.174
N7 -0.701 -1.161 -1.341
C8 0.531 -0.555 -1.836
C9 0.940 -1.305 -3.088
O10 -0.096 -1.283 -4.046
H11 0.601 2.547 1.859
H12 1.521 1.239 2.593
H13 0.917 2.566 3.609
H14 -2.019 -0.255 2.263
H15 0.378 0.565 0.524
H16 -2.048 -1.361 0.145
H17 1.336 -0.592 -1.097
H18 0.338 0.490 -2.092
H19 1.809 -0.835 -3.546
H20 1.204 -2.333 -2.822
H21 -0.884 -1.578 -3.580

1505 meV higher:
atom x y z
C1 0.662 1.929 2.751
C2 -0.618 1.150 3.030
O3 -1.156 1.226 3.985
C4 -1.174 0.265 1.982
C5 -0.546 0.032 0.707
C6 -1.135 -0.916 -0.178
N7 -0.705 -1.149 -1.370
C8 0.527 -0.604 -1.781
C9 0.937 -1.376 -3.131
O10 -0.085 -1.324 -4.083
H11 0.648 2.574 1.901
H12 1.476 1.271 2.582
H13 0.918 2.525 3.579
H14 -2.041 -0.267 2.285
H15 0.389 0.569 0.558
H16 -2.084 -1.374 0.166
H17 1.368 -0.573 -1.069
H18 0.397 0.487 -2.095
H19 1.801 -0.837 -3.574
H20 1.210 -2.294 -2.842
H21 -0.909 -1.584 -3.625